## Computed conformers (isolated molecules, atoms numbered as in the SMILES, hydrogens last, from a machine-learned potential, ±0.4 kJ/mol)

### CN(C)CCF

| conformer | shape | energy above the lowest (kJ/mol) |
| --- | --- | --- |
| 1 | C1-N2-C4-C5 -171°; N2-C4-C5-F6 -82° | 0.00 |
| 2 | C1-N2-C4-C5 74°; N2-C4-C5-F6 68° | 3.78 |
| 3 | C1-N2-C4-C5 66°; N2-C4-C5-F6 -71° | 5.27 |
| 4 | C1-N2-C4-C5 -64°; N2-C4-C5-F6 180° | 9.26 |

### CP(C)c1ccc(Cl)s1

| conformer | shape | energy above the lowest (kJ/mol) |
| --- | --- | --- |
| 1 | C1-P2-C4-C5 -129° | 0.00 |
| 2 | C1-P2-C4-C5 -50° | 6.34 |

### CCO[C@H]1CCS[C@H](CO)C1

| conformer | shape | energy above the lowest (kJ/mol) |
| --- | --- | --- |
| 1 | C1-C2-O3-C4 178°; C2-O3-C4-C5 77°; S7-C8-C9-O10 176°; C8-C9-O10-H25 -68°; O3 on C4 axial; C9 on C8 equatorial | 0.00 |
| 2 | C1-C2-O3-C4 -84°; C2-O3-C4-C5 150°; S7-C8-C9-O10 65°; C8-C9-O10-H25 -50°; O3 on C4 axial; C9 on C8 equatorial | 0.96 |
| 3 | C1-C2-O3-C4 84°; C2-O3-C4-C5 87°; S7-C8-C9-O10 66°; C8-C9-O10-H25 -50°; O3 on C4 axial; C9 on C8 equatorial | 1.09 |
| 4 | C1-C2-O3-C4 -84°; C2-O3-C4-C5 149°; S7-C8-C9-O10 -68°; C8-C9-O10-H25 170°; O3 on C4 axial; C9 on C8 equatorial | 9.92 |
| 5 | C1-C2-O3-C4 84°; C2-O3-C4-C5 86°; S7-C8-C9-O10 -63°; C8-C9-O10-H25 -65°; O3 on C4 axial; C9 on C8 equatorial | 10.41 |

### CCO[C@H]1CCS[C@@H](CO)C1

| conformer | shape | energy above the lowest (kJ/mol) |
| --- | --- | --- |
| 1 | C1-C2-O3-C4 -178°; C2-O3-C4-C5 82°; S7-C8-C9-O10 -66°; C8-C9-O10-H25 53°; O3 on C4 equatorial; C9 on C8 equatorial | 0.00 |
| 2 | C1-C2-O3-C4 -179°; C2-O3-C4-C5 160°; S7-C8-C9-O10 68°; C8-C9-O10-H25 -54°; O3 on C4 equatorial; C9 on C8 equatorial | 0.51 |
| 3 | C1-C2-O3-C4 180°; C2-O3-C4-C5 80°; S7-C8-C9-O10 67°; C8-C9-O10-H25 -54°; O3 on C4 equatorial; C9 on C8 equatorial | 0.90 |
| 4 | C1-C2-O3-C4 -84°; C2-O3-C4-C5 150°; S7-C8-C9-O10 -66°; C8-C9-O10-H25 52°; O3 on C4 equatorial; C9 on C8 equatorial | 4.08 |
| 5 | C1-C2-O3-C4 -179°; C2-O3-C4-C5 82°; S7-C8-C9-O10 -172°; C8-C9-O10-H25 -178°; O3 on C4 equatorial; C9 on C8 equatorial | 4.65 |

### C#CCCC(=O)[C@H](O)[SiH3]

| conformer | shape | energy above the lowest (kJ/mol) |
| --- | --- | --- |
| 1 | C2-C3-C4-C5 67°; C3-C4-C5-O6 40°; C4-C5-C7-O8 -169°; C5-C7-O8-H16 -7°; hydrogen bond O8-H···O6 2.00 Å | 0.00 |
| 2 | C2-C3-C4-C5 -179°; C3-C4-C5-O6 -11°; C4-C5-C7-O8 -176°; C5-C7-O8-H16 -2°; hydrogen bond O8-H···O6 1.99 Å | 1.21 |
| 3 | C2-C3-C4-C5 -65°; C3-C4-C5-O6 -60°; C4-C5-C7-O8 -174°; C5-C7-O8-H16 -1°; hydrogen bond O8-H···O6 2.00 Å | 1.30 |
| 4 | C2-C3-C4-C5 -66°; C3-C4-C5-O6 -49°; C4-C5-C7-O8 -174°; C5-C7-O8-H16 -2°; hydrogen bond O8-H···O6 2.01 Å | 1.34 |
| 5 | C2-C3-C4-C5 -178°; C3-C4-C5-O6 7°; C4-C5-C7-O8 -170°; C5-C7-O8-H16 -5°; hydrogen bond O8-H···O6 1.99 Å | 1.42 |

### C[Si](C)(C)[C@H]1CCc2nc(C=O)oc2C1

| conformer | shape | energy above the lowest (kJ/mol) |
| --- | --- | --- |
| 1 | C1-Si2-C5-C6 62°; N9-C10-C11-O12 180° | 0.00 |
| 2 | C1-Si2-C5-C6 -82°; N9-C10-C11-O12 -180° | 2.44 |
| 3 | C1-Si2-C5-C6 -58°; N9-C10-C11-O12 0° | 9.64 |
| 4 | C1-Si2-C5-C6 -82°; N9-C10-C11-O12 1° | 12.07 |